# Reaction enthalpies from bond strengths, computed (gas phase, 298.15 K, bond dissociation enthalpies in kJ/mol, ±2 kJ/mol)

CC(=O)CCPOc1ccccc1 + methane, C → ethane, CC + O=CCCPOc1ccccc1: ΔH 43.0 kJ/mol
  broken: C-C in CC(=O)CCPOc1ccccc1 354.3, C-H in methane, C 438.0
  formed: C-C in ethane, CC 376.5, C-H in O=CCCPOc1ccccc1 372.8